# Electron affinities of radicals (computed, isolated molecules, 298.15 K, from a machine-learned potential, ±0.5 kcal/mol)

radical: anion, electron affinity (kcal/mol)
- N#C[C]1CCN(C#N)CC1: N#C[C-]1CCN(C#N)CC1, 43.3
- N#C[C]1CCN(C(F)(F)F)CC1: N#C[C-]1CCN(C(F)(F)F)CC1, 39.0
- N#C[C]1CCN(C(N)=O)CC1: N#C[C-]1CCN(C(N)=O)CC1, 37.3
- N#CC1CCN(C([NH])=O)CC1: N#CC1CCN(C([NH-])=O)CC1, 68.6
- N#C[C]1CCN(C2CC2)CC1: N#C[C-]1CCN(C2CC2)CC1, 31.3
- N#C[C]1CCN(Cl)CC1: N#C[C-]1CCN(Cl)CC1, 37.8
- N#C[C]1CCN(S)CC1: N#C[C-]1CCN(S)CC1, 35.9
- N#CC1CCN([S])CC1: N#CC1CCN([S-])CC1, 39.5
- N#C[C]1CCNCC1: N#C[C-]1CCNCC1, 31.3
- N#CC1CC[N]CC1: N#CC1CC[N-]CC1, 30.3
- N#CN1CC[C](C(=O)O)CC1: N#CN1CC[C-](C(=O)O)CC1, 49.1
- N#CN1CCC(C([O])=O)CC1: N#CN1CCC(C(=O)[O-])CC1, 90.9
- N#CN1CCC(C[NH])CC1: N#CN1CCC(C[NH-])CC1, 27.2
- N#CN1CCC(C[O])CC1: N#CN1CCC(C[O-])CC1, 55.8